Calculated tautomers (isolated molecules, 298.15 K, from a machine-learned potential, ±0.5 kcal/mol)

tautomer A: tautomer B; ΔH (A to B) (kcal/mol); ΔG (A to B) (kcal/mol)
- OC(=CC(F)(F)F)OCC1CC1: O=C(CC(F)(F)F)OCC1CC1; -23.1; -23.3
- OCOC(O)=CC(F)(F)F: O=C(CC(F)(F)F)OCO; -23.5; -23.6